Relaxed molecules, computed positions (Å). Atoms in the order of the SMILES, hydrogens last

32
C13H17NO
N 4.376 -2.547 -1.330
C 3.296 -1.728 -0.984
C 3.282 -0.379 -1.332
C 2.178 0.413 -1.036
C 1.058 -0.106 -0.391
C -0.137 0.761 -0.089
C -0.475 0.788 1.404
C -1.670 1.691 1.701
C -2.889 1.324 0.864
C -3.535 0.032 1.300
O -3.222 -0.616 2.269
C -2.555 1.250 -0.631
C -1.368 0.329 -0.892
C 1.082 -1.460 -0.049
C 2.178 -2.260 -0.338
H 5.247 -2.053 -1.427
H 4.485 -3.350 -0.732
H 4.137 0.052 -1.837
H 2.192 1.460 -1.314
H 0.113 1.784 -0.396
H -0.699 -0.225 1.741
H 0.396 1.126 1.969
H -1.402 2.727 1.479
H -1.922 1.637 2.760
H -3.673 2.080 0.996
H -4.370 -0.303 0.653
H -2.318 2.256 -0.984
H -3.429 0.916 -1.193
H -1.128 0.315 -1.956
H -1.626 -0.699 -0.615
H 0.233 -1.903 0.456
H 2.169 -3.307 -0.065

SMILES: Nc1ccc([C@@H]2CC[C@H](C=O)CC2)cc1


14
C5H4O5
C 0.554 0.786 -2.369
C 0.278 0.448 -0.944
O 0.374 1.179 0.000
O -0.131 -0.860 -0.836
C -0.359 -1.391 0.416
O -0.903 -2.441 0.525
C 0.192 -0.653 1.639
O 1.302 -0.866 2.048
C -0.809 0.213 2.385
O -1.943 0.321 2.002
H 0.853 1.824 -2.443
H 1.340 0.135 -2.745
H -0.339 0.600 -2.962
H -0.410 0.705 3.284

SMILES: CC(=O)OC(=O)C(=O)C=O


34
C11H20O2Si
C -3.074 -1.082 -3.802
Si -1.299 -0.845 -3.275
C -0.253 -2.247 -3.927
C -0.650 0.790 -3.897
C -1.223 -0.865 -1.409
C -0.757 0.143 -0.662
C -0.724 0.053 0.819
O -1.102 -0.888 1.473
O -0.212 1.179 1.347
C -0.104 1.202 2.782
C 1.134 0.486 3.250
C 2.511 1.049 2.833
C 3.021 0.718 4.254
C 1.550 0.687 4.725
H -3.478 -2.017 -3.412
H -3.704 -0.268 -3.443
H -3.152 -1.113 -4.891
H -0.601 -3.207 -3.544
H 0.791 -2.128 -3.634
H -0.296 -2.287 -5.017
H 0.388 0.948 -3.598
H -0.689 0.823 -4.986
H -1.241 1.625 -3.519
H -1.572 -1.734 -0.853
H -0.381 1.064 -1.090
H -0.052 2.259 3.034
H -1.002 0.762 3.215
H 1.062 -0.575 3.013
H 2.453 2.127 2.673
H 3.014 0.591 1.986
H 3.691 1.428 4.732
H 3.466 -0.274 4.292
H 1.254 -0.070 5.446
H 1.233 1.667 5.085

SMILES: C[Si](C)(C)/C=C/C(=O)OCC1CCC1